Reaction thermochemistry (computed, isolated molecules, 298.15 K, ±0.7 kcal/mol)

reaction	type	ΔH (kcal/mol)
NCc1cccc(C(=O)NCF)c1 + ClCl (chlorine) ⇌ NCc1cccc(C(=O)NC(F)Cl)c1 + Cl (hydrogen chloride)	chlorination of a saturated carbon	-29.1
NCc1cccc(C(=O)NCF)c1 + ClCl (chlorine) ⇌ NCc1cc(C(=O)NCF)ccc1Cl + Cl (hydrogen chloride)	chlorination of the aromatic ring	-26.6
NCc1cccc(C(=O)NCF)c1 + O[N+](=O)[O-] (nitric acid) ⇌ NCc1ccc([N+](=O)[O-])c(C(=O)NCF)c1 + O (water)	nitration of the aromatic ring with nitric acid	-24.8
NCc1cccc(C(=O)NCF)c1 + ClCl (chlorine) ⇌ NCc1ccc(Cl)c(C(=O)NCF)c1 + Cl (hydrogen chloride)	chlorination of the aromatic ring	-25.0
NCc1cccc(C(=O)NCF)c1 + C (methane) ⇌ CN (methylamine) + Cc1cccc(C(=O)NCF)c1	exchange of groups with methane	4.3
NCc1cccc(C(=O)NCF)c1 + ClCl (chlorine) ⇌ NC(Cl)c1cccc(C(=O)NCF)c1 + Cl (hydrogen chloride)	chlorination of a saturated carbon	-33.3
NCc1cccc(C(=O)NCF)c1 + C (methane) ⇌ Cc1cccc(CN)c1 + O=CNCF	exchange of groups with methane	9.4
NCc1cccc(C(=O)NCF)c1 + O[N+](=O)[O-] (nitric acid) ⇌ NCc1cc(C(=O)NCF)cc([N+](=O)[O-])c1 + O (water)	nitration of the aromatic ring with nitric acid	-29.6
OCC(Br)c1cccs1 + ClCl (chlorine) ⇌ OCC(Cl)(Br)c1cccs1 + Cl (hydrogen chloride)	chlorination of a saturated carbon	-24.9
OCC(Br)c1cccs1 + Cl (hydrogen chloride) ⇌ OCC(Cl)c1cccs1 + Br (hydrogen bromide)	exchange of bromine for chlorine	2.4
OCC(Br)c1cccs1 + C (methane) ⇌ Cc1cccs1 (2-methylthiophene) + OCCBr	exchange of groups with methane	4.3
OCC(Br)c1cccs1 ⇌ C=C(Br)c1cccs1 + O (water)	loss of water	8.6
OCC(Br)c1cccs1 + ClCl (chlorine) ⇌ OC(Cl)C(Br)c1cccs1 + Cl (hydrogen chloride)	chlorination of a saturated carbon	-31.4
OCC(Br)c1cccs1 + O[N+](=O)[O-] (nitric acid) ⇌ O=[N+]([O-])c1csc(C(Br)CO)c1 + O (water)	nitration of the aromatic ring with nitric acid	-28.3
OCC(Br)c1cccs1 ⇌ O=CC(Br)c1cccs1 + [H][H] (hydrogen)	loss of hydrogen from the alcohol	21.5
OCC(Br)c1cccs1 + N (ammonia) ⇌ NC(CO)c1cccs1 + Br (hydrogen bromide)	exchange of bromine for amino	3.3
FC(F)Nc1cnns1 + ClCl (chlorine) ⇌ FC(F)Nc1snnc1Cl + Cl (hydrogen chloride)	chlorination of the aromatic ring	-27.6
FC(F)Nc1cnns1 + ClCl (chlorine) ⇌ FC(F)(Cl)Nc1cnns1 + Cl (hydrogen chloride)	chlorination of a saturated carbon	-27.2
FC(F)Nc1cnns1 + O[N+](=O)[O-] (nitric acid) ⇌ O=[N+]([O-])c1nnsc1NC(F)F + O (water)	nitration of the aromatic ring with nitric acid	-28.1
COCC(N)C(=O)NCc1ccc(F)cc1 + O[N+](=O)[O-] (nitric acid) ⇌ COCC(N)C(=O)NCc1ccc(F)c([N+](=O)[O-])c1 + O (water)	nitration of the aromatic ring with nitric acid	-23.5
COCC(N)C(=O)NCc1ccc(F)cc1 + ClCl (chlorine) ⇌ COCC(N)C(=O)NC(Cl)c1ccc(F)cc1 + Cl (hydrogen chloride)	chlorination of a saturated carbon	-29.3
COCC(N)C(=O)NCc1ccc(F)cc1 + O (water) ⇌ COCC(N)C(=O)O + NCc1ccc(F)cc1	hydrolysis of the C(=O)-N bond	8.5
COCC(N)C(=O)NCc1ccc(F)cc1 + ClCl (chlorine) ⇌ COCC(N)C(=O)NCc1ccc(F)cc1Cl + Cl (hydrogen chloride)	chlorination of the aromatic ring	-29.9
COCC(N)C(=O)NCc1ccc(F)cc1 + ClCl (chlorine) ⇌ COCC(N)C(=O)NCc1ccc(F)c(Cl)c1 + Cl (hydrogen chloride)	chlorination of the aromatic ring	-27.2
COCC(N)C(=O)NCc1ccc(F)cc1 + C (methane) ⇌ CCOC + NCC(=O)NCc1ccc(F)cc1	exchange of groups with methane	5.9
COCC(N)C(=O)NCc1ccc(F)cc1 + O[N+](=O)[O-] (nitric acid) ⇌ COCC(N)C(=O)NCc1ccc(F)cc1[N+](=O)[O-] + O (water)	nitration of the aromatic ring with nitric acid	-27.6
COCC(N)C(=O)NCc1ccc(F)cc1 + C (methane) ⇌ CC(=O)NCc1ccc(F)cc1 + COCCN	exchange of groups with methane	7.2
CSc1ccc(C(N)=O)[nH]1 + C (methane) ⇌ CSc1ccc(C)[nH]1 + NC=O (formamide)	exchange of groups with methane	13.9
CSc1ccc(C(N)=O)[nH]1 + ClCl (chlorine) ⇌ CSc1cc(Cl)c(C(N)=O)[nH]1 + Cl (hydrogen chloride)	chlorination of the aromatic ring	-28.3
CSc1ccc(C(N)=O)[nH]1 + OO (hydrogen peroxide) ⇌ CS(=O)c1ccc(C(N)=O)[nH]1 + O (water)	oxidation of the sulfur atom with hydrogen peroxide	-49.0
CSc1ccc(C(N)=O)[nH]1 + ClCl (chlorine) ⇌ CSc1[nH]c(C(N)=O)cc1Cl + Cl (hydrogen chloride)	chlorination of the aromatic ring	-27.3
CSc1ccc(C(N)=O)[nH]1 + O[N+](=O)[O-] (nitric acid) ⇌ CSc1[nH]c(C(N)=O)cc1[N+](=O)[O-] + O (water)	nitration of the aromatic ring with nitric acid	-28.8
CSc1ccc(C(N)=O)[nH]1 + O (water) ⇌ CSc1ccc(C(=O)O)[nH]1 + N (ammonia)	hydrolysis of the C(=O)-N bond	1.2
CSc1ccc(C(N)=O)[nH]1 + ClCl (chlorine) ⇌ NC(=O)c1ccc(SCCl)[nH]1 + Cl (hydrogen chloride)	chlorination of a saturated carbon	-27.4
CSc1ccc(C(N)=O)[nH]1 + O[N+](=O)[O-] (nitric acid) ⇌ CSc1cc([N+](=O)[O-])c(C(N)=O)[nH]1 + O (water)	nitration of the aromatic ring with nitric acid	-30.5
CC(CC(F)(F)F)P(=O)(O)O + ClCl (chlorine) ⇌ CC(Cl)(CC(F)(F)F)P(=O)(O)O + Cl (hydrogen chloride)	chlorination of a saturated carbon	-24.9
CC(CC(F)(F)F)P(=O)(O)O + ClCl (chlorine) ⇌ CC(C(Cl)C(F)(F)F)P(=O)(O)O + Cl (hydrogen chloride)	chlorination of a saturated carbon	-22.7
CC(CC(F)(F)F)P(=O)(O)O + C (methane) ⇌ CCC(F)(F)F + CCP(=O)(O)O	exchange of groups with methane	0.5
CC(CC(F)(F)F)P(=O)(O)O + C (methane) ⇌ CC (ethane) + O=P(O)(O)CCC(F)(F)F	exchange of groups with methane	2.0